Conformers (calculated, isolated molecules, atoms numbered as in the SMILES, hydrogens last, ±0.4 kJ/mol):

C=C[C@@H]1CCCN[C@@H]2[C@H]1CCN[C@@H]2C

conformer,shape,ΔE (kJ/mol)
1,C1-C2-C3-C4 -121°; N7 on C8 axial; C3 on C9 equatorial; C14 on C13 equatorial,0.0
2,C1-C2-C3-C4 -122°; N7 on C8 axial; C3 on C9 equatorial; C14 on C13 equatorial,4.5
3,C1-C2-C3-C4 124°; N7 on C8 axial; C3 on C9 equatorial; C14 on C13 equatorial,5.3
4,C1-C2-C3-C4 132°; N7 on C8 axial; C3 on C9 equatorial; C14 on C13 equatorial,6.1
5,C1-C2-C3-C4 5°; N7 on C8 axial; C3 on C9 equatorial; C14 on C13 equatorial,9.7

C=C[C@@H]1CCCN[C@@H]2[C@H]1CCN[C@H]2C

conformer,shape,ΔE (kJ/mol)
1,C1-C2-C3-C4 128°; N7 on C8 axial; C3 on C9 equatorial; C14 on C13 axial,0.0
2,C1-C2-C3-C4 114°; N7 on C8 equatorial; C3 on C9 axial; C14 on C13 equatorial,1.2
3,C1-C2-C3-C4 -108°; N7 on C8 axial; C3 on C9 equatorial; C14 on C13 axial,2.3
4,C1-C2-C3-C4 16°,2.6
5,C1-C2-C3-C4 -116°; N7 on C8 equatorial; C3 on C9 axial; C14 on C13 equatorial,5.4